Vibrations, calculated (gas phase, harmonic)

**O=Cc1cccc(C(=O)OCC(F)(F)F)c1, C10H7F3O3**

Frequencies (harmonic, cm-1): 19, 38, 57, 61, 96, 142, 144, 215, 228, 235, 238, 301, 363, 414, 427, 432, 491, 520, 541, 580, 647, 662, 691, 716, 760, 820, 835, 876, 937, 939, 970, 981, 1016, 1016, 1027, 1068, 1107, 1146, 1183, 1205, 1213, 1217, 1298, 1319, 1320, 1339, 1351, 1410, 1458, 1478, 1500, 1521, 1634, 1656, 1759, 1788, 2942, 3090, 3151, 3189, 3197, 3210, 3222
Zero-point energy: 99.2 kcal/mol
Entropy at 298.15 K (vibrations below 60 cm^-1 counted as 60): 504.1 J/(mol K)
Rotational constants (GHz): 1.645, 0.198, 0.183

**NC(=O)C[C@@H](O)[C@H](O)c1cccs1, C8H11NO3S**

Frequencies (harmonic, cm-1): 31, 41, 72, 94, 100, 174, 217, 243, 294, 318, 360, 372, 403, 435, 468, 483, 525, 538, 554, 596, 637, 658, 713, 720, 759, 776, 842, 862, 875, 915, 926, 979, 1061, 1068, 1075, 1097, 1101, 1151, 1202, 1226, 1228, 1260, 1285, 1330, 1346, 1362, 1396, 1405, 1420, 1445, 1472, 1480, 1578, 1632, 1756, 3015, 3031, 3074, 3145, 3211, 3226, 3254, 3568, 3710, 3797, 3840
Zero-point energy: 119.0 kcal/mol
Entropy at 298.15 K (vibrations below 60 cm^-1 counted as 60): 474.3 J/(mol K)
Rotational constants (GHz): 1.158, 0.514, 0.398

**CC(=O)[C@@H]1CC[C@H](N)C1=O, C7H11NO2**

Frequencies (harmonic, cm-1): 52, 70, 154, 160, 173, 232, 270, 288, 350, 367, 470, 522, 546, 617, 626, 672, 763, 828, 883, 908, 943, 969, 976, 1026, 1037, 1075, 1114, 1149, 1185, 1197, 1210, 1230, 1282, 1315, 1327, 1344, 1353, 1398, 1412, 1477, 1485, 1487, 1507, 1666, 1767, 1795, 3002, 3042, 3052, 3061, 3080, 3115, 3128, 3134, 3166, 3491, 3574
Zero-point energy: 110.8 kcal/mol
Entropy at 298.15 K (vibrations below 60 cm^-1 counted as 60): 411.9 J/(mol K)
Rotational constants (GHz): 2.049, 1.116, 0.893